## Computed bond dissociation enthalpy by substituent (isolated molecules, 298.15 K, ±0.02 eV)

substituent: molecule, product, bond dissociation enthalpy (eV)
H: 3-phenylpyridine (c1ccc(-c2cccnc2)cc1), [c]1ncccc1-c1ccccc1 + [H], 4.622
aminomethyl: NCc1cncc(-c2ccccc2)c1, NCc1cn[c]c(-c2ccccc2)c1 + [H], 4.623
isopropyl: CC(C)c1cncc(-c2ccccc2)c1, CC(C)c1cn[c]c(-c2ccccc2)c1 + [H], 4.626
hydroxymethyl: OCc1cncc(-c2ccccc2)c1, OCc1cn[c]c(-c2ccccc2)c1 + [H], 4.626
methyl: Cc1cncc(-c2ccccc2)c1, Cc1cn[c]c(-c2ccccc2)c1 + [H], 4.626
acetyl: CC(=O)c1cncc(-c2ccccc2)c1, CC(=O)c1cn[c]c(-c2ccccc2)c1 + [H], 4.631
carboxy: O=C(O)c1cncc(-c2ccccc2)c1, O=C(O)c1cn[c]c(-c2ccccc2)c1 + [H], 4.632
vinyl: C=Cc1cncc(-c2ccccc2)c1, C=Cc1cn[c]c(-c2ccccc2)c1 + [H], 4.637
carbamoyl: NC(=O)c1cncc(-c2ccccc2)c1, NC(=O)c1cn[c]c(-c2ccccc2)c1 + [H], 4.638
methylsulfonyl: CS(=O)(=O)c1cncc(-c2ccccc2)c1, CS(=O)(=O)c1cn[c]c(-c2ccccc2)c1 + [H], 4.642
ethynyl: C#Cc1cncc(-c2ccccc2)c1, C#Cc1cn[c]c(-c2ccccc2)c1 + [H], 4.643
methylthio: CSc1cncc(-c2ccccc2)c1, CSc1cn[c]c(-c2ccccc2)c1 + [H], 4.644

H: biphenyl (c1ccc(-c2ccccc2)cc1), [c]1ccccc1-c1ccccc1 + [H], 4.880
methoxycarbonyl: COC(=O)c1cccc(-c2ccccc2)c1, COC(=O)c1cc[c]c(-c2ccccc2)c1 + [H], 4.883
formyl: O=Cc1cccc(-c2ccccc2)c1, O=Cc1cc[c]c(-c2ccccc2)c1 + [H], 4.884
methyl: Cc1cccc(-c2ccccc2)c1, Cc1cc[c]c(-c2ccccc2)c1 + [H], 4.893
phenyl: c1ccc(-c2cccc(-c3ccccc3)c2)cc1, [c]1ccc(-c2ccccc2)cc1-c1ccccc1 + [H], 4.894
chloromethyl: ClCc1cccc(-c2ccccc2)c1, ClCc1cc[c]c(-c2ccccc2)c1 + [H], 4.894
tert-butyl: CC(C)(C)c1cccc(-c2ccccc2)c1, CC(C)(C)c1cc[c]c(-c2ccccc2)c1 + [H], 4.895
cyclopropyl: c1ccc(-c2cccc(C3CC3)c2)cc1, [c]1ccc(C2CC2)cc1-c1ccccc1 + [H], 4.898
cyano: N#Cc1cccc(-c2ccccc2)c1, N#Cc1cc[c]c(-c2ccccc2)c1 + [H], 4.899
fluoro: Fc1cccc(-c2ccccc2)c1, Fc1cc[c]c(-c2ccccc2)c1 + [H], 4.922
methoxy: COc1cccc(-c2ccccc2)c1, COc1cc[c]c(-c2ccccc2)c1 + [H], 4.924

phenyl: c1ccc(CCCCCc2ccccc2)cc1, [CH](CCCCc1ccccc1)c1ccccc1 + [H], 3.816
ethynyl: C#CCCCCCc1ccccc1, C#C[CH]CCCCc1ccccc1 + [H], 3.878
cyano: N#CCCCCCc1ccccc1, N#C[CH]CCCCc1ccccc1 + [H], 4.045
carboxy: O=C(O)CCCCCc1ccccc1, O=C(O)[CH]CCCCc1ccccc1 + [H], 4.084
methoxy: COCCCCCc1ccccc1, CO[CH]CCCCc1ccccc1 + [H], 4.130
carbamoyl: NC(=O)CCCCCc1ccccc1, NC(=O)[CH]CCCCc1ccccc1 + [H], 4.139
cyclopropyl: c1ccc(CCCCCC2CC2)cc1, [CH](CCCCc1ccccc1)C1CC1 + [H], 4.185
chloro: ClCCCCCc1ccccc1, Cl[CH]CCCCc1ccccc1 + [H], 4.222
benzyl: c1ccc(CCCCCCc2ccccc2)cc1, [CH](CCCCc1ccccc1)Cc1ccccc1 + [H], 4.282
isopropyl: CC(C)CCCCCc1ccccc1, CC(C)[CH]CCCCc1ccccc1 + [H], 4.299
tert-butyl: CC(C)(C)CCCCCc1ccccc1, CC(C)(C)[CH]CCCCc1ccccc1 + [H], 4.306
methylsulfonyl: CS(=O)(=O)CCCCCc1ccccc1, CS(=O)(=O)[CH]CCCCc1ccccc1 + [H], 4.358